Computed geometry and vibrations of C[S@@](=O)C1=CCC[C@H]1CO, C7H12O2S (isolated molecules, Å, at the energy minimum):

22
C7H12O2S
C -1.963 0.032 1.997
S -0.264 -0.546 2.090
O -0.315 -2.010 1.799
C 0.335 0.263 0.643
C 1.402 1.066 0.699
C 1.748 1.605 -0.661
C 0.964 0.671 -1.597
C -0.209 0.115 -0.766
C -0.599 -1.307 -1.168
O 0.417 -2.242 -0.898
H -2.400 -0.282 1.052
H -2.495 -0.429 2.825
H -1.972 1.116 2.095
H 1.933 1.315 1.608
H 1.416 2.643 -0.745
H 2.821 1.595 -0.851
H 1.596 -0.174 -1.871
H 0.627 1.162 -2.508
H -1.095 0.753 -0.875
H -1.531 -1.598 -0.676
H -0.775 -1.323 -2.245
H 0.358 -2.424 0.052

Harmonic vibrations (cm^-1): 78, 101, 144, 174, 188, 217, 242, 286, 309, 313, 386, 467, 496, 612, 665, 685, 703, 778, 833, 865, 911, 935, 951, 970, 981, 1001, 1020, 1074, 1083, 1113, 1142, 1180, 1230, 1251, 1278, 1300, 1330, 1334, 1344, 1365, 1413, 1455, 1460, 1472, 1485, 1501, 1506, 1654, 2994, 3024, 3029, 3048, 3063, 3078, 3092, 3121, 3154, 3161, 3197, 3666
Zero-point energy: 115.7 kcal/mol
Entropy at 298.15 K (vibrations below 60 cm^-1 counted as 60): 416.6 J/(mol K)
Rotational constants (GHz): 1.599, 1.021, 0.788